Computed conformers (isolated molecules, atoms numbered as in the SMILES, hydrogens last, machine-learned potential, ±0.1 kcal/mol):

**O=C(CBr)/N=C/c1ccc(C(F)(F)F)cc1**

conformer	shape	relative energy (kcal/mol)
1	O1-C2-C3-Br4 117°; O1-C2-N5-C6 -49°; N5-C6-C7-C8 2°; C9-C10-C11-F12 59°	0.00
2	O1-C2-C3-Br4 117°; O1-C2-N5-C6 -50°; N5-C6-C7-C8 2°; C9-C10-C11-F12 -163°	0.01
3	O1-C2-C3-Br4 121°; O1-C2-N5-C6 -48°; N5-C6-C7-C8 2°; C9-C10-C11-F12 98°	0.07
4	O1-C2-C3-Br4 112°; O1-C2-N5-C6 -58°; N5-C6-C7-C8 -1°; C9-C10-C11-F12 5°	0.14

**O=C(CBr)/N=C\c1ccc(C(F)(F)F)cc1**

conformer	shape	relative energy (kcal/mol)
1	O1-C2-C3-Br4 125°; O1-C2-N5-C6 -85°; N5-C6-C7-C8 -154°; C9-C10-C11-F12 -138°	0.00
2	O1-C2-C3-Br4 -122°; O1-C2-N5-C6 84°; N5-C6-C7-C8 156°; C9-C10-C11-F12 -163°	0.01
3	O1-C2-C3-Br4 123°; O1-C2-N5-C6 -85°; N5-C6-C7-C8 -153°; C9-C10-C11-F12 46°	0.01
4	O1-C2-C3-Br4 128°; O1-C2-N5-C6 99°; N5-C6-C7-C8 -27°; C9-C10-C11-F12 59°	2.17